**Calculated geometry (gas phase, Å, at the energy minimum)**

FC(F)(F)OCC[SiH3], C3H7F3OSi

Rotational constants (GHz): 4.550, 0.639, 0.630

15
FC(F)(F)OCC[SiH3] C3H7F3OSi
H -0.846 -0.100 0.908
C 1.144 -0.223 0.076
H 3.433 0.604 1.345
F -2.534 0.388 -1.703
H -0.535 1.046 -0.411
O -0.868 -0.909 -0.995
H 1.837 2.333 0.838
C -0.335 0.039 -0.044
F -2.908 -0.994 -0.106
F -2.530 -1.732 -2.095
H 1.403 0.793 2.625
H 1.613 -0.118 -0.904
H 1.307 -1.252 0.401
C -2.181 -0.810 -1.216
Si 1.998 0.934 1.281

FC(F)(F)c1ccc(CCCCl)cc1, C10H10ClF3

Rotational constants (GHz): 1.350, 0.256, 0.238

24
FC(F)(F)c1ccc(CCCCl)cc1 C10H10ClF3
H 2.706 0.244 0.581
C -1.629 -1.559 -0.347
H 0.771 2.487 1.318
H -0.402 -2.126 -2.011
H 1.926 0.462 2.140
C -0.578 -0.176 1.311
H 0.631 1.933 -1.108
C 1.652 2.108 0.794
H 1.360 3.521 -0.814
C 1.801 0.609 1.067
H 2.519 2.638 1.189
C -1.696 -0.859 0.854
C 1.479 2.452 -0.670
H -0.628 0.361 2.250
H -2.611 -0.857 1.427
C 0.662 -0.886 -0.616
H 1.579 -0.896 -1.190
F -3.658 -2.662 0.106
Cl 2.912 1.974 -1.633
F -3.575 -1.440 -1.661
C -2.848 -2.251 -0.875
C -0.451 -1.575 -1.083
F -2.537 -3.323 -1.612
C 0.614 -0.178 0.584

FC(F)(F)c1ccc(CCS)cc1, C9H9F3S

Rotational constants (GHz): 1.619, 0.307, 0.295

22
FC(F)(F)c1ccc(CCS)cc1 C9H9F3S
F -0.191 -3.704 2.008
H 1.161 -0.067 2.587
C -0.360 -1.745 0.066
H -1.460 1.439 -2.372
C 0.123 -1.470 1.341
H 1.406 2.123 -1.554
C -0.671 2.140 -2.104
C -0.110 -2.446 2.454
F 0.867 -2.407 3.367
H -0.866 -2.679 -0.130
C 0.486 0.387 -0.713
F -1.257 -2.191 3.104
C -0.176 -0.819 -0.951
H 1.474 1.578 0.769
C 0.961 0.646 0.571
C 0.784 -0.275 1.597
H -1.432 2.217 0.143
H -0.534 2.820 -2.944
H -0.545 -1.038 -1.945
S -1.244 3.197 -0.748
H 0.948 0.893 -2.731
C 0.634 1.399 -1.815

FC(F)CCCc1ccccc1, C10H12F2

Rotational constants (GHz): 1.848, 0.410, 0.382

24
FC(F)CCCc1ccccc1 C10H12F2
C -1.054 -2.531 1.178
C -0.801 -1.187 1.421
H -1.117 1.507 1.711
C -1.597 -2.931 -0.039
C 1.282 1.287 -0.779
H -1.301 1.855 0.001
H -1.796 -3.976 -0.229
F 3.016 2.867 -0.587
C -1.887 -1.977 -1.006
H -0.830 -3.267 1.938
H 1.270 0.899 1.337
C -1.086 -0.218 0.456
C 0.734 1.527 0.621
H -2.311 -2.278 -1.954
H -1.863 0.108 -1.515
C -0.764 1.229 0.716
H 3.358 0.953 -0.195
H 1.117 0.253 -1.084
C 2.754 1.559 -0.869
C -1.633 -0.631 -0.758
H 0.782 1.932 -1.505
H 0.914 2.564 0.907
H -0.383 -0.882 2.372
F 3.197 1.337 -2.136

FC(F)CCc1ccc(C(F)(F)F)cc1, C10H9F5

Rotational constants (GHz): 1.318, 0.244, 0.238

24
FC(F)CCc1ccc(C(F)(F)F)cc1 C10H9F5
C 0.876 0.879 -0.396
H 0.833 1.901 -0.750
H -0.712 -2.087 -0.733
H -1.807 1.372 0.790
C 0.006 -1.357 -0.383
H -1.262 -0.371 -2.586
H 1.042 -2.763 0.864
H 2.597 1.224 0.841
C 1.867 0.503 0.502
H -3.297 0.768 -1.806
F 3.295 -2.499 1.844
C -2.511 1.560 -0.020
F 4.082 -0.492 1.836
C -2.519 0.504 -1.090
F -3.752 1.677 0.522
C 1.922 -0.808 0.956
C -1.166 0.370 -1.792
F -2.197 2.772 -0.562
H -2.799 -0.439 -0.619
F 2.526 -1.035 3.218
C -0.066 -0.043 -0.849
C 2.960 -1.210 1.960
H -0.909 1.318 -2.263
C 0.990 -1.743 0.515

FCC[C@H]1CO1, C4H7FO

Rotational constants (GHz): 9.210, 1.957, 1.893

13
FCC[C@H]1CO1 C4H7FO
H -0.885 -0.139 1.173
H 0.799 -1.871 0.486
C -0.690 -0.355 0.121
H 0.560 0.541 -1.456
C 0.476 1.944 0.222
H -0.128 2.195 1.085
H -1.632 -0.270 -0.424
F -0.022 -2.102 -1.333
C -0.175 -1.770 0.009
H 0.847 2.778 -0.359
H -0.872 -2.484 0.445
C 0.298 0.640 -0.409
O 1.423 0.893 0.440